Geometry and vibrations (calculated, gas phase, Å, at the energy minimum)

**COc1nc(CO)cc(Cc2ccccc2)n1, C13H14N2O2**

31
C13H14N2O2
C 0.0957 0.9275 3.6654
O -0.8828 1.5814 2.8591
C -0.6836 1.5461 1.5419
N -1.6430 2.1585 0.8393
C -1.4958 2.1471 -0.4768
C -2.5816 2.8324 -1.2663
O -3.5719 3.3845 -0.4459
C -0.4075 1.5322 -1.0954
C 0.5232 0.9287 -0.2718
C 1.7089 0.1807 -0.8159
C 1.4286 -1.3037 -0.8523
C 1.0683 -1.9271 -2.0448
C 0.7652 -3.2848 -2.0721
C 0.8187 -4.0330 -0.9024
C 1.1803 -3.4181 0.2925
C 1.4831 -2.0622 0.3173
N 0.3904 0.9393 1.0661
H -0.2599 1.0337 4.6838
H 0.1759 -0.1226 3.3947
H 1.0680 1.4000 3.5477
H -2.1243 3.6142 -1.8796
H -3.0226 2.1000 -1.9493
H -3.3153 3.1678 0.4615
H -0.3006 1.5245 -2.1704
H 1.9369 0.5364 -1.8200
H 2.5649 0.3836 -0.1734
H 1.0274 -1.3481 -2.9587
H 0.4888 -3.7555 -3.0051
H 0.5824 -5.0873 -0.9210
H 1.2268 -3.9955 1.2053
H 1.7554 -1.5807 1.2468

Frequencies (harmonic, cm-1): 10, 28, 39, 56, 104, 151, 172, 174, 187, 210, 242, 257, 311, 366, 410, 434, 439, 473, 506, 530, 583, 615, 621, 629, 695, 706, 720, 776, 813, 826, 857, 868, 926, 938, 968, 987, 1005, 1006, 1010, 1019, 1035, 1050, 1098, 1116, 1141, 1160, 1174, 1187, 1191, 1199, 1224, 1225, 1247, 1268, 1316, 1327, 1336, 1362, 1392, 1421, 1472, 1478, 1486, 1489, 1496, 1507, 1511, 1513, 1532, 1615, 1633, 1642, 1653, 3013, 3042, 3058, 3062, 3118, 3137, 3169, 3174, 3180, 3189, 3196, 3202, 3208, 3695
Zero-point energy: 661.6 kJ/mol
Entropy at 298.15 K (vibrations below 60 cm^-1 counted as 60): 519.6 J/(mol K)
Rotational constants (GHz): 0.715, 0.285, 0.231

**CS(=O)(=O)c1cc(Br)nc(Cc2ccccc2)n1, C12H11BrN2O2S**

29
C12H11BrN2O2S
C -1.4013 1.5125 -2.7095
S -0.9559 2.9745 -1.8350
O 0.1475 3.5922 -2.5016
O -2.1379 3.7245 -1.5325
C -0.3574 2.3163 -0.2804
C -0.8208 2.8464 0.9074
C -0.2474 2.2788 2.0416
Br -0.7610 2.9040 3.7402
N 0.6439 1.3094 2.0035
C 1.0025 0.8678 0.7878
C 1.9564 -0.2888 0.7290
C 1.1784 -1.5791 0.6073
C 0.9626 -2.1616 -0.6395
C 0.2102 -3.3260 -0.7530
C -0.3378 -3.9150 0.3809
C -0.1301 -3.3353 1.6285
C 0.6230 -2.1725 1.7406
N 0.5399 1.3402 -0.3701
H -1.7591 1.8505 -3.6797
H -2.1907 1.0028 -2.1646
H -0.5182 0.8899 -2.8118
H -1.5640 3.6264 0.9386
H 2.5565 -0.2906 1.6361
H 2.6047 -0.1605 -0.1352
H 1.3893 -1.7029 -1.5221
H 0.0562 -3.7742 -1.7246
H -0.9191 -4.8218 0.2943
H -0.5516 -3.7898 2.5139
H 0.7813 -1.7182 2.7102

Frequencies (harmonic, cm-1): 11, 22, 29, 37, 94, 110, 156, 163, 170, 194, 227, 233, 279, 307, 329, 343, 373, 410, 448, 475, 510, 531, 539, 601, 612, 628, 681, 712, 758, 767, 791, 819, 855, 860, 899, 917, 940, 950, 977, 984, 989, 1004, 1008, 1019, 1050, 1091, 1116, 1165, 1175, 1189, 1200, 1223, 1224, 1264, 1319, 1332, 1349, 1364, 1386, 1405, 1419, 1454, 1464, 1482, 1489, 1532, 1578, 1588, 1634, 1652, 3064, 3080, 3141, 3170, 3175, 3177, 3186, 3188, 3198, 3208, 3243
Zero-point energy: 560.6 kJ/mol
Entropy at 298.15 K (vibrations below 60 cm^-1 counted as 60): 551.4 J/(mol K)
Rotational constants (GHz): 0.297, 0.228, 0.144